# Computed proton affinities of ClN=CC=Cc1ccccc1 (gas phase, 298.15 K, from a machine-learned potential, ±2 kJ/mol)

| ion formed | atom | proton affinity (kJ/mol) |
| --- | --- | --- |
| Cl[NH+]=CC=Cc1ccccc1 | N | 898.3 |